Computed vibrations (isolated molecules, harmonic)

NC(=O)c1cccc(/C=C\C(=O)Oc2cnncn2)c1, C13H10N4O3

Frequencies (harmonic, cm-1): 28, 32, 45, 55, 78, 95, 110, 150, 167, 170, 238, 244, 298, 369, 380, 392, 415, 421, 458, 484, 509, 541, 555, 567, 622, 632, 655, 682, 694, 718, 729, 768, 784, 794, 825, 846, 866, 902, 924, 940, 949, 958, 979, 1006, 1008, 1013, 1017, 1073, 1105, 1123, 1144, 1167, 1171, 1187, 1240, 1266, 1288, 1316, 1326, 1345, 1347, 1394, 1440, 1467, 1471, 1518, 1576, 1609, 1627, 1648, 1657, 1671, 1755, 1796, 3143, 3178, 3200, 3202, 3210, 3210, 3215, 3231, 3518, 3676
Zero-point energy: 138.1 kcal/mol
Entropy at 298.15 K (vibrations below 60 cm^-1 counted as 60): 551.0 J/(mol K)
Rotational constants (GHz): 0.481, 0.262, 0.188

COC(=O)C[C@@H](Br)C=O, C5H7BrO3

Frequencies (harmonic, cm-1): 36, 67, 101, 115, 150, 172, 206, 260, 295, 315, 421, 564, 614, 697, 758, 886, 916, 962, 1020, 1039, 1137, 1163, 1186, 1216, 1224, 1256, 1354, 1401, 1416, 1461, 1482, 1498, 1508, 1778, 1791, 2982, 3070, 3080, 3124, 3142, 3155, 3186
Zero-point energy: 74.6 kcal/mol
Entropy at 298.15 K (vibrations below 60 cm^-1 counted as 60): 429.3 J/(mol K)
Rotational constants (GHz): 2.589, 0.504, 0.461

CS(=O)(=O)c1cc(Cl)c2c[nH]cc2c1, C9H8ClNO2S

Frequencies (harmonic, cm-1): 36, 77, 130, 149, 194, 200, 215, 241, 273, 294, 355, 366, 429, 489, 505, 538, 544, 606, 607, 617, 657, 675, 740, 764, 776, 788, 863, 881, 915, 918, 974, 975, 992, 1087, 1091, 1148, 1179, 1221, 1239, 1303, 1344, 1352, 1375, 1393, 1442, 1459, 1463, 1488, 1498, 1559, 1579, 1666, 3060, 3166, 3176, 3207, 3213, 3280, 3287, 3669
Zero-point energy: 99.7 kcal/mol
Entropy at 298.15 K (vibrations below 60 cm^-1 counted as 60): 459.3 J/(mol K)
Rotational constants (GHz): 0.907, 0.377, 0.283

COC(=O)COC(=S)Cc1ccc([N+](=O)[O-])cc1, C11H11NO5S

Frequencies (harmonic, cm-1): 12, 26, 33, 52, 56, 62, 69, 129, 139, 173, 190, 238, 281, 294, 314, 331, 373, 392, 417, 433, 490, 529, 579, 583, 624, 640, 672, 698, 707, 740, 790, 821, 848, 866, 872, 885, 934, 984, 995, 1031, 1036, 1062, 1066, 1120, 1133, 1145, 1185, 1198, 1216, 1220, 1242, 1272, 1306, 1325, 1331, 1340, 1353, 1386, 1400, 1449, 1470, 1479, 1483, 1495, 1506, 1533, 1585, 1648, 1656, 1810, 3067, 3074, 3095, 3150, 3154, 3157, 3180, 3192, 3196, 3234, 3235
Zero-point energy: 135.1 kcal/mol
Entropy at 298.15 K (vibrations below 60 cm^-1 counted as 60): 566.3 J/(mol K)
Rotational constants (GHz): 0.643, 0.239, 0.207